Bond strengths (computed, gas phase, 298.15 K, machine-learned potential, ±2 kJ/mol)

C#Cc1ccncc1S:

{"bond": "C-C", "radicals_formed": "[C]#C + Sc1[c]ccnc1", "bond_dissociation_enthalpy_kj_per_mol": 585.3}
{"bond": "C-S", "radicals_formed": "C#Cc1[c]cncc1 + sulfanyl radical ([SH])", "bond_dissociation_enthalpy_kj_per_mol": 376.9}
{"bond": "C-H", "radicals_formed": "[C]#Cc1ccncc1S + hydrogen atom ([H])", "bond_dissociation_enthalpy_kj_per_mol": 549.5}
{"bond": "C-H", "radicals_formed": "C#Cc1[c]cncc1S + hydrogen atom ([H])", "bond_dissociation_enthalpy_kj_per_mol": 477.5}
{"bond": "C-H", "radicals_formed": "C#Cc1c[c]ncc1S + hydrogen atom ([H])", "bond_dissociation_enthalpy_kj_per_mol": 454.1}
{"bond": "C-H", "radicals_formed": "C#Cc1ccn[c]c1S + hydrogen atom ([H])", "bond_dissociation_enthalpy_kj_per_mol": 449.8}
{"bond": "S-H", "radicals_formed": "C#Cc1ccncc1[S] + hydrogen atom ([H])", "bond_dissociation_enthalpy_kj_per_mol": 345.6}

C#Cc1ccncc1S(C)(=O)=O:

{"bond": "C-C", "radicals_formed": "[C]#C + CS(=O)(=O)c1[c]ccnc1", "bond_dissociation_enthalpy_kj_per_mol": 577.3}
{"bond": "C-S", "radicals_formed": "C#Cc1[c]cncc1 + C[S](=O)=O", "bond_dissociation_enthalpy_kj_per_mol": 338.2}
{"bond": "C-S", "radicals_formed": "C#Cc1ccncc1[S](=O)=O + methyl radical ([CH3])", "bond_dissociation_enthalpy_kj_per_mol": 304.8}
{"bond": "C-H", "radicals_formed": "[C]#Cc1ccncc1S(C)(=O)=O + hydrogen atom ([H])", "bond_dissociation_enthalpy_kj_per_mol": 559.5}
{"bond": "C-H", "radicals_formed": "C#Cc1[c]cncc1S(C)(=O)=O + hydrogen atom ([H])", "bond_dissociation_enthalpy_kj_per_mol": 480.5}
{"bond": "C-H", "radicals_formed": "C#Cc1c[c]ncc1S(C)(=O)=O + hydrogen atom ([H])", "bond_dissociation_enthalpy_kj_per_mol": 451.9}
{"bond": "C-H", "radicals_formed": "C#Cc1ccn[c]c1S(C)(=O)=O + hydrogen atom ([H])", "bond_dissociation_enthalpy_kj_per_mol": 459.7}
{"bond": "C-H", "radicals_formed": "C#Cc1ccncc1S([CH2])(=O)=O + hydrogen atom ([H])", "bond_dissociation_enthalpy_kj_per_mol": 437.2}

C#Cc1ccncc1SC:

{"bond": "C-C", "radicals_formed": "[C]#C + CSc1[c]ccnc1", "bond_dissociation_enthalpy_kj_per_mol": 575.1}
{"bond": "C-S", "radicals_formed": "C#Cc1[c]cncc1 + C[S]", "bond_dissociation_enthalpy_kj_per_mol": 364.1}
{"bond": "C-S", "radicals_formed": "C#Cc1ccncc1[S] + methyl radical ([CH3])", "bond_dissociation_enthalpy_kj_per_mol": 283.7}
{"bond": "C-H", "radicals_formed": "[C]#Cc1ccncc1SC + hydrogen atom ([H])", "bond_dissociation_enthalpy_kj_per_mol": 554.6}
{"bond": "C-H", "radicals_formed": "C#Cc1[c]cncc1SC + hydrogen atom ([H])", "bond_dissociation_enthalpy_kj_per_mol": 476.9}
{"bond": "C-H", "radicals_formed": "C#Cc1c[c]ncc1SC + hydrogen atom ([H])", "bond_dissociation_enthalpy_kj_per_mol": 451.2}
{"bond": "C-H", "radicals_formed": "C#Cc1ccn[c]c1SC + hydrogen atom ([H])", "bond_dissociation_enthalpy_kj_per_mol": 454.2}
{"bond": "C-H", "radicals_formed": "C#Cc1ccncc1S[CH2] + hydrogen atom ([H])", "bond_dissociation_enthalpy_kj_per_mol": 398.3}

C#Cc1ccncc1[N+](=O)[O-]:

{"bond": "C-C", "radicals_formed": "[C]#C + O=[N+]([O-])c1[c]ccnc1", "bond_dissociation_enthalpy_kj_per_mol": 573.6}
{"bond": "C-H", "radicals_formed": "[C]#Cc1ccncc1[N+](=O)[O-] + hydrogen atom ([H])", "bond_dissociation_enthalpy_kj_per_mol": 560.0}
{"bond": "C-H", "radicals_formed": "C#Cc1[c]cncc1[N+](=O)[O-] + hydrogen atom ([H])", "bond_dissociation_enthalpy_kj_per_mol": 481.7}
{"bond": "C-H", "radicals_formed": "C#Cc1c[c]ncc1[N+](=O)[O-] + hydrogen atom ([H])", "bond_dissociation_enthalpy_kj_per_mol": 454.8}
{"bond": "C-H", "radicals_formed": "C#Cc1ccn[c]c1[N+](=O)[O-] + hydrogen atom ([H])", "bond_dissociation_enthalpy_kj_per_mol": 458.2}
{"bond": "C-N", "radicals_formed": "C#Cc1[c]cncc1 + O=[N+][O-]", "bond_dissociation_enthalpy_kj_per_mol": 286.6}

C#Cc1cnccc1-c1ccccc1:

{"bond": "C-C", "radicals_formed": "[C]#C + [c]1cnccc1-c1ccccc1", "bond_dissociation_enthalpy_kj_per_mol": 581.3}
{"bond": "C-C", "radicals_formed": "C#Cc1[c]ccnc1 + phenyl radical ([c]1ccccc1)", "bond_dissociation_enthalpy_kj_per_mol": 494.6}
{"bond": "C-H", "radicals_formed": "[C]#Cc1cnccc1-c1ccccc1 + hydrogen atom ([H])", "bond_dissociation_enthalpy_kj_per_mol": 547.8}
{"bond": "C-H", "radicals_formed": "C#Cc1[c]nccc1-c1ccccc1 + hydrogen atom ([H])", "bond_dissociation_enthalpy_kj_per_mol": 452.9}
{"bond": "C-H", "radicals_formed": "C#Cc1cn[c]cc1-c1ccccc1 + hydrogen atom ([H])", "bond_dissociation_enthalpy_kj_per_mol": 451.3}
{"bond": "C-H", "radicals_formed": "C#Cc1cnc[c]c1-c1ccccc1 + hydrogen atom ([H])", "bond_dissociation_enthalpy_kj_per_mol": 474.7}
{"bond": "C-H", "radicals_formed": "C#Cc1cnccc1-c1[c]cccc1 + hydrogen atom ([H])", "bond_dissociation_enthalpy_kj_per_mol": 472.3}
{"bond": "C-H", "radicals_formed": "C#Cc1cnccc1-c1c[c]ccc1 + hydrogen atom ([H])", "bond_dissociation_enthalpy_kj_per_mol": 471.9}
{"bond": "C-H", "radicals_formed": "C#Cc1cnccc1-c1cc[c]cc1 + hydrogen atom ([H])", "bond_dissociation_enthalpy_kj_per_mol": 472.5}

C#Cc1cnccc1C#N:

{"bond": "C-C", "radicals_formed": "[C]#C + N#Cc1[c]cncc1", "bond_dissociation_enthalpy_kj_per_mol": 588.4}
{"bond": "C-C", "radicals_formed": "C#Cc1[c]ccnc1 + [C]#N", "bond_dissociation_enthalpy_kj_per_mol": 549.0}
{"bond": "C-H", "radicals_formed": "[C]#Cc1cnccc1C#N + hydrogen atom ([H])", "bond_dissociation_enthalpy_kj_per_mol": 557.5}
{"bond": "C-H", "radicals_formed": "C#Cc1[c]nccc1C#N + hydrogen atom ([H])", "bond_dissociation_enthalpy_kj_per_mol": 455.6}
{"bond": "C-H", "radicals_formed": "C#Cc1cn[c]cc1C#N + hydrogen atom ([H])", "bond_dissociation_enthalpy_kj_per_mol": 454.3}
{"bond": "C-H", "radicals_formed": "C#Cc1cnc[c]c1C#N + hydrogen atom ([H])", "bond_dissociation_enthalpy_kj_per_mol": 481.4}

C#Cc1cnccc1C(=O)O:

{"bond": "C-C", "radicals_formed": "[C]#C + O=C(O)c1[c]cncc1", "bond_dissociation_enthalpy_kj_per_mol": 574.9}
{"bond": "C-C", "radicals_formed": "C#Cc1[c]ccnc1 + O=[C]O", "bond_dissociation_enthalpy_kj_per_mol": 427.9}
{"bond": "C-O", "radicals_formed": "C#Cc1cnccc1[C]=O + hydroxyl radical ([OH])", "bond_dissociation_enthalpy_kj_per_mol": 451.8}
{"bond": "C-H", "radicals_formed": "[C]#Cc1cnccc1C(=O)O + hydrogen atom ([H])", "bond_dissociation_enthalpy_kj_per_mol": 554.3}
{"bond": "C-H", "radicals_formed": "C#Cc1[c]nccc1C(=O)O + hydrogen atom ([H])", "bond_dissociation_enthalpy_kj_per_mol": 455.5}
{"bond": "C-H", "radicals_formed": "C#Cc1cn[c]cc1C(=O)O + hydrogen atom ([H])", "bond_dissociation_enthalpy_kj_per_mol": 453.5}
{"bond": "C-H", "radicals_formed": "C#Cc1cnc[c]c1C(=O)O + hydrogen atom ([H])", "bond_dissociation_enthalpy_kj_per_mol": 477.8}
{"bond": "O-H", "radicals_formed": "C#Cc1cnccc1C([O])=O + hydrogen atom ([H])", "bond_dissociation_enthalpy_kj_per_mol": 453.9}

C#Cc1cnccc1C(C)=O:

{"bond": "C-C", "radicals_formed": "[C]#C + CC(=O)c1[c]cncc1", "bond_dissociation_enthalpy_kj_per_mol": 571.5}
{"bond": "C-C", "radicals_formed": "C#Cc1[c]ccnc1 + acetyl radical (C[C]=O)", "bond_dissociation_enthalpy_kj_per_mol": 396.7}
{"bond": "C-C", "radicals_formed": "C#Cc1cnccc1[C]=O + methyl radical ([CH3])", "bond_dissociation_enthalpy_kj_per_mol": 355.4}
{"bond": "C-H", "radicals_formed": "[C]#Cc1cnccc1C(C)=O + hydrogen atom ([H])", "bond_dissociation_enthalpy_kj_per_mol": 550.8}
{"bond": "C-H", "radicals_formed": "C#Cc1[c]nccc1C(C)=O + hydrogen atom ([H])", "bond_dissociation_enthalpy_kj_per_mol": 453.6}
{"bond": "C-H", "radicals_formed": "C#Cc1cn[c]cc1C(C)=O + hydrogen atom ([H])", "bond_dissociation_enthalpy_kj_per_mol": 453.4}
{"bond": "C-H", "radicals_formed": "C#Cc1cnc[c]c1C(C)=O + hydrogen atom ([H])", "bond_dissociation_enthalpy_kj_per_mol": 474.9}
{"bond": "C-H", "radicals_formed": "C#Cc1cnccc1C([CH2])=O + hydrogen atom ([H])", "bond_dissociation_enthalpy_kj_per_mol": 398.3}